Distorted molecules: calculated positions (Å) and forces (eV/Å, ±0.009); atoms in the order of the SMILES, hydrogens last

# C=C[C@@H]([SiH3])S/C=C/c1ccc(N)cc1

Energy above the relaxed shape: 2.360 eV

atom,x (Å),y (Å),z (Å),Fx (eV/Å),Fy (eV/Å),Fz (eV/Å)
C1,3.519,-0.702,1.208,-0.010,0.021,-0.021
C2,3.487,-0.941,-0.104,-0.030,-0.014,0.036
C3,3.235,0.103,-1.142,-0.351,0.035,0.440
Si4,4.713,0.260,-2.307,-0.064,0.022,-0.142
S5,1.771,-0.298,-2.145,1.810,-0.030,-3.112
C6,0.446,-0.112,-1.208,9.758,-5.369,8.369
C7,-0.705,0.229,-1.173,-9.587,3.747,-2.441
C8,-1.828,0.206,-0.236,0.210,-0.128,0.346
C9,-1.828,-0.554,0.940,0.089,-0.020,-0.056
C10,-2.899,-0.521,1.818,-0.071,0.062,-0.066
C11,-4.021,0.268,1.545,0.054,-0.053,0.058
N12,-5.075,0.341,2.457,0.013,0.005,-0.029
C13,-4.039,1.018,0.369,0.048,-0.013,-0.041
C14,-2.961,0.979,-0.504,0.046,0.020,-0.028
H15,3.718,-1.493,1.915,0.009,-0.016,0.018
H16,3.352,0.293,1.601,-0.005,-0.011,-0.007
H17,3.642,-1.949,-0.475,-0.005,0.014,0.009
H18,3.074,1.076,-0.671,0.017,0.006,0.002
H19,5.884,0.679,-1.514,-0.032,-0.014,0.036
H20,4.431,1.259,-3.354,0.010,-0.010,0.017
H21,4.980,-1.052,-2.925,-0.002,-0.003,0.004
H22,0.801,-0.649,0.045,-0.743,1.304,-3.064
H23,-0.901,0.673,-2.143,-1.208,0.436,-0.331
H24,-0.988,-1.196,1.167,0.050,0.030,-0.027
H25,-2.874,-1.117,2.720,0.003,-0.024,0.029
H26,-5.960,0.589,2.046,-0.017,0.011,0.002
H27,-5.163,-0.465,3.052,0.000,-0.006,0.009
H28,-4.898,1.634,0.140,0.000,0.003,-0.006
H29,-2.994,1.568,-1.411,0.010,-0.005,-0.003

# CC[C@@H]1CCC=C[C@H]1C=O

Energy above the relaxed shape: 0.661 eV

atom,x (Å),y (Å),z (Å),Fx (eV/Å),Fy (eV/Å),Fz (eV/Å)
C1,2.019,-1.424,-1.435,-0.006,-0.002,0.005
C2,1.598,-0.831,-0.097,-0.003,0.001,-0.022
C3,0.188,-0.245,-0.100,0.073,-0.040,-0.005
C4,0.068,1.008,-0.960,-0.247,0.067,0.419
C5,-1.379,1.476,-1.056,-1.269,0.647,0.595
C6,-2.139,1.585,0.307,9.160,-5.952,0.103
C7,-1.516,0.914,1.367,-2.108,1.761,-1.438
C8,-0.266,0.069,1.333,-0.184,0.207,-0.326
C9,-0.552,-1.224,2.059,-0.093,-0.032,0.025
O10,0.014,-1.598,3.057,0.012,0.019,-0.028
H11,2.060,-0.670,-2.220,0.002,-0.005,0.002
H12,3.007,-1.878,-1.364,-0.002,0.004,-0.004
H13,1.319,-2.199,-1.752,0.005,0.004,0.004
H14,2.300,-0.046,0.199,0.004,0.007,0.007
H15,1.665,-1.603,0.672,0.004,-0.014,0.007
H16,-0.499,-0.998,-0.509,-0.009,-0.003,-0.005
H17,0.465,0.825,-1.958,-0.071,0.013,-0.022
H18,0.677,1.798,-0.510,0.014,-0.008,0.002
H19,-1.427,2.467,-1.511,0.098,-0.010,-0.185
H20,-1.945,0.813,-1.716,0.018,-0.010,-0.020
H21,-2.944,2.086,0.398,-5.507,3.419,0.678
H22,-2.011,1.016,2.326,0.119,-0.118,0.206
H23,0.541,0.567,1.879,-0.031,0.032,-0.001
H24,-1.352,-1.838,1.600,0.023,0.015,0.001